# Geometry (calculated, isolated molecules, Å, at the energy minimum)

## NNc1nccnc1S, C4H6N4S

Rotational constants (GHz): 1.665, 1.561, 0.810

15
NNc1nccnc1S
C -0.691 -1.832 0.049
H 1.741 1.036 -2.822
N -0.647 1.657 2.133
S 1.607 1.563 -1.601
H 0.221 2.308 0.436
N 0.604 -0.907 -1.713
C -0.095 -1.933 -1.186
H -0.141 1.278 2.924
H -1.469 1.070 2.028
N -0.630 -0.708 0.785
C 0.050 0.301 0.273
N 0.166 1.470 0.994
H -0.159 -2.833 -1.777
H -1.245 -2.658 0.473
C 0.687 0.189 -0.995

## CSC=C=C[SiH3], C4H8SSi

Rotational constants (GHz): 5.224, 0.993, 0.911

14
CSC=C=C[SiH3]
C -0.702 -0.101 -0.810
Si 1.734 1.167 -1.193
S -2.250 -0.436 1.423
H -0.317 -1.868 1.366
C -0.647 -1.028 1.972
H -2.692 0.500 -0.746
C -1.861 0.049 -0.220
H 2.975 0.641 -0.589
H -0.777 -1.349 3.002
H 2.074 1.730 -2.514
C 0.483 -0.198 -1.362
H 0.090 -0.229 1.929
H 1.167 2.218 -0.329
H 0.722 -1.095 -1.929

## N#CCC(=O)O/N=C\C(F)F, C5H4F2N2O2

Rotational constants (GHz): 1.598, 0.686, 0.526

15
N#CCC(=O)O/N=C\C(F)F
C 0.576 1.758 1.548
C -0.819 0.190 -2.164
C -0.822 -1.211 -1.613
C 0.470 -0.739 1.500
H 0.791 0.482 3.203
F -1.873 0.305 -3.006
H 2.129 0.456 2.062
N -0.396 -1.582 -0.472
N 0.193 2.739 1.073
O 0.386 -1.793 2.042
H -1.219 -1.999 -2.238
F 0.309 0.370 -2.892
C 1.043 0.511 2.146
O 0.112 -0.453 0.218
H -0.880 0.967 -1.409